**Conformers, computed (gas phase, atoms numbered as in the SMILES, hydrogens last, from a machine-learned potential, ±0.4 kJ/mol)**

CO[C@]12N[C@H]3CCC[C@H]3[C@H]1CC[C@H]2S[C@H](O)c1ncsn1:

| conformer | shape | relative energy (kJ/mol) |
| --- | --- | --- |
| 1 | C1-O2-C3-N4 -54°; C12-C13-S14-C15 -170°; C13-S14-C15-O16 -85°; S14-C15-O16-H41 42°; S14-C15-C17-N18 59°; hydrogen bond O16-H···N4 1.88 Å | 0.0 |
| 2 | C1-O2-C3-N4 48°; C12-C13-S14-C15 175°; C13-S14-C15-O16 -89°; S14-C15-O16-H41 -84°; S14-C15-C17-N18 -82°; hydrogen bond N4-H···O16 2.25 Å; hydrogen bond O16-H···N21 2.21 Å | 3.0 |
| 3 | C1-O2-C3-N4 -62°; C12-C13-S14-C15 47°; C13-S14-C15-O16 -92°; S14-C15-O16-H41 -80°; S14-C15-C17-N18 -76° | 8.2 |
| 4 | C1-O2-C3-N4 -62°; C12-C13-S14-C15 -55°; C13-S14-C15-O16 -58°; S14-C15-O16-H41 -71°; S14-C15-C17-N18 85° | 11.4 |
| 5 | C1-O2-C3-N4 53°; C12-C13-S14-C15 -158°; C13-S14-C15-O16 49°; S14-C15-O16-H41 -106°; S14-C15-C17-N18 -64°; hydrogen bond O16-H···N21 2.09 Å | 13.0 |

CO[C@]12N[C@H]3CCC[C@H]3[C@@H]1CC[C@H]2S[C@@H](O)c1ncsn1:

| conformer | shape | relative energy (kJ/mol) |
| --- | --- | --- |
| 1 | C1-O2-C3-N4 -59°; C12-C13-S14-C15 175°; C13-S14-C15-O16 -81°; S14-C15-O16-H41 50°; S14-C15-C17-N18 -84°; hydrogen bond O16-H···N4 1.81 Å | 0.0 |
| 2 | C1-O2-C3-N4 -58°; C12-C13-S14-C15 63°; C13-S14-C15-O16 84°; S14-C15-O16-H41 -38°; S14-C15-C17-N18 -60°; hydrogen bond O16-H···N4 1.84 Å | 18.4 |
| 3 | C1-O2-C3-N4 -55°; C12-C13-S14-C15 -146°; C13-S14-C15-O16 177°; S14-C15-O16-H41 81°; S14-C15-C17-N18 -80°; hydrogen bond O16-H···N18 2.29 Å | 19.2 |
| 4 | C1-O2-C3-N4 -54°; C12-C13-S14-C15 -166°; C13-S14-C15-O16 74°; S14-C15-O16-H41 76°; S14-C15-C17-N18 80° | 23.1 |
| 5 | C1-O2-C3-N4 -55°; C12-C13-S14-C15 -165°; C13-S14-C15-O16 68°; S14-C15-O16-H41 71°; S14-C15-C17-N18 -86° | 23.7 |

CO[C@]12N[C@H]3CCC[C@@H]3[C@H]1CC[C@@H]2S[C@H](O)c1ncsn1:

| conformer | shape | relative energy (kJ/mol) |
| --- | --- | --- |
| 1 | C1-O2-C3-N4 48°; C12-C13-S14-C15 175°; C13-S14-C15-O16 70°; S14-C15-O16-H41 -58°; S14-C15-C17-N18 -89°; hydrogen bond N4-H···N21 2.12 Å; hydrogen bond O16-H···N4 1.93 Å | 0.0 |
| 2 | C1-O2-C3-N4 49°; C12-C13-S14-C15 177°; C13-S14-C15-O16 67°; S14-C15-O16-H41 -58°; S14-C15-C17-N18 78°; hydrogen bond N4-H···N18 2.12 Å; hydrogen bond O16-H···N4 1.93 Å | 0.6 |
| 3 | C1-O2-C3-N4 -36°; C12-C13-S14-C15 165°; C13-S14-C15-O16 72°; S14-C15-O16-H41 -59°; S14-C15-C17-N18 -84°; hydrogen bond N4-H···N21 2.24 Å; hydrogen bond O16-H···N4 1.97 Å | 1.6 |
| 4 | C1-O2-C3-N4 -35°; C12-C13-S14-C15 165°; C13-S14-C15-O16 72°; S14-C15-O16-H41 -57°; S14-C15-C17-N18 85°; hydrogen bond N4-H···N18 2.23 Å; hydrogen bond O16-H···N4 1.97 Å | 2.8 |
| 5 | C1-O2-C3-N4 -58°; C12-C13-S14-C15 95°; C13-S14-C15-O16 68°; S14-C15-O16-H41 -103°; S14-C15-C17-N18 100°; hydrogen bond O16-H···N18 2.10 Å | 11.6 |

CO[C@]12NC[C@@H](/C=N/O)CC[C@H]1CNS2:

| conformer | shape | relative energy (kJ/mol) |
| --- | --- | --- |
| 1 | C1-O2-C3-N4 -52°; C5-C6-C7-N8 -119°; C7-N8-O9-H24 180° | 0.0 |
| 2 | C1-O2-C3-N4 -58°; C5-C6-C7-N8 -122°; C7-N8-O9-H24 180° | 14.8 |
| 3 | C1-O2-C3-N4 -56°; C5-C6-C7-N8 -114°; C7-N8-O9-H24 180° | 27.0 |
| 4 | C1-O2-C3-N4 -67°; C5-C6-C7-N8 -110°; C7-N8-O9-H24 180° | 27.1 |
| 5 | C1-O2-C3-N4 -56°; C5-C6-C7-N8 4°; C7-N8-O9-H24 180° | 29.1 |

CO[C@]12NCC[C@]13C[C@](O)(C(C)(C)C[N+](=O)[O-])C[C@@H]32:

| conformer | shape | relative energy (kJ/mol) |
| --- | --- | --- |
| 1 | C1-O2-C3-N4 57°; C8-C9-O10-H30 58°; C8-C9-C11-C12 -171°; C9-C11-C14-N15 -167°; C11-C14-N15-O16 -82° | 0.0 |
| 2 | C1-O2-C3-N4 -70°; C8-C9-O10-H30 -50°; C8-C9-C11-C12 -166°; C9-C11-C14-N15 -53°; C11-C14-N15-O16 -82°; hydrogen bond O10-H···O17 2.13 Å | 2.8 |
| 3 | C1-O2-C3-N4 -70°; C8-C9-O10-H30 56°; C8-C9-C11-C12 50°; C9-C11-C14-N15 166°; C11-C14-N15-O16 -97° | 5.6 |
| 4 | C1-O2-C3-N4 -71°; C8-C9-O10-H30 57°; C8-C9-C11-C12 -51°; C9-C11-C14-N15 -169°; C11-C14-N15-O16 -84° | 6.1 |
| 5 | C1-O2-C3-N4 -66°; C8-C9-O10-H30 57°; C8-C9-C11-C12 -50°; C9-C11-C14-N15 -168°; C11-C14-N15-O16 -82° | 10.2 |

CO[C@]12NCC[C@]13C[C@@](O)(C(C)(C)C[N+](=O)[O-])C[C@@H]32:

| conformer | shape | relative energy (kJ/mol) |
| --- | --- | --- |
| 1 | C1-O2-C3-N4 59°; C8-C9-O10-H30 -68°; C8-C9-C11-C12 -55°; C9-C11-C14-N15 -168°; C11-C14-N15-O16 -82°; hydrogen bond O10-H···O2 1.82 Å | 0.0 |
| 2 | C1-O2-C3-N4 60°; C8-C9-O10-H30 -67°; C8-C9-C11-C12 175°; C9-C11-C14-N15 64°; C11-C14-N15-O16 69°; hydrogen bond O10-H···O2 1.82 Å | 3.7 |
| 3 | C1-O2-C3-N4 56°; C8-C9-O10-H30 -67°; C8-C9-C11-C12 174°; C9-C11-C14-N15 166°; C11-C14-N15-O16 -97°; hydrogen bond O10-H···O2 1.83 Å | 7.9 |
| 4 | C1-O2-C3-N4 60°; C8-C9-O10-H30 -65°; C8-C9-C11-C12 64°; C9-C11-C14-N15 -57°; C11-C14-N15-O16 -73°; hydrogen bond O10-H···O2 1.81 Å | 8.9 |
| 5 | C1-O2-C3-N4 56°; C8-C9-O10-H30 -65°; C8-C9-C11-C12 -171°; C9-C11-C14-N15 -54°; C11-C14-N15-O16 -81°; hydrogen bond O10-H···O2 1.85 Å | 12.6 |